## Isomers (calculated, gas phase, 298.15 K)

### C15H22ClNO4 (±4 kJ/mol)

isomer: enthalpy above the lowest of these (kJ/mol)
CO[C@H]1C[C@](C)(CO)[C@@H](Oc2ccccn2)C[C@H]1OCCl: 0.0
C=C[C@H]1O[C@H]2CC[C@H](C(=O)OC)[C@@]2(OC2(N)CC2)C[C@@H]1Cl: 82.3

### C9H10O3 (±0.9 kJ/mol)

C#CC/C=C/C(=O)OCC(C)=O: 0.0
C#CC/C=C\C(=O)OCC(C)=O: 7.5

### C5H5BrN2O (±0.8 kJ/mol)

N#CCCC(=O)/N=C\Br: 0.0
N#CCCC(=O)/N=C/Br: 10.1

### C14H19N5 (±3 kJ/mol)

CN(C)[C@H]1CNC[C@@H]2[C@@H]1Cc1cnncc1[C@H]2C#N: 0.0
CCN1CCC[C@H](/N=C/c2cc3c[nH]cc3nn2)C1: 34.1